# Reaction enthalpies from bond strengths, calculated (gas phase, 298.15 K, bond dissociation enthalpies in kJ/mol, machine-learned potential, ±2 kJ/mol)

O=C(C=CO)CC1CC1 + OO → OC1CC1 + O=C(C=CO)CO; broken C-C in O=C(C=CO)CC1CC1 386, O-O in OO 210; formed C-O in OC1CC1 430, C-O in O=C(C=CO)CO 374; ΔH 596 - 804 = -208 kJ/mol